**Bond strengths, computed (isolated molecules, 298.15 K, some bonds left out, ±0.02 eV)**

NC(O)Cc1ccc(C(F)(F)F)cc1

bond	radicals formed	bond dissociation enthalpy (eV)
C-N	[NH2] + O[CH]Cc1ccc(C(F)(F)F)cc1	3.874
C-O	N[CH]Cc1ccc(C(F)(F)F)cc1 + [OH]	4.092
C-C	N[CH]O + [CH2]c1ccc(C(F)(F)F)cc1	3.283
C-C	[CH2]C(N)O + FC(F)(F)c1cc[c]cc1	4.560
C-C	NC(O)Cc1cc[c]cc1 + F[C](F)F	4.796
C-F	NC(O)Cc1ccc([C](F)F)cc1 + [F]	5.171
N-H	[NH]C(O)Cc1ccc(C(F)(F)F)cc1 + [H]	4.423
C-H	N[C](O)Cc1ccc(C(F)(F)F)cc1 + [H]	4.070
O-H	NC([O])Cc1ccc(C(F)(F)F)cc1 + [H]	4.605
C-H	NC(O)[CH]c1ccc(C(F)(F)F)cc1 + [H]	3.949
C-H	NC(O)Cc1[c]cc(C(F)(F)F)cc1 + [H]	4.903
C-H	NC(O)Cc1c[c]c(C(F)(F)F)cc1 + [H]	4.945

NC(O)Cc1ccc(Cl)cc1

bond	radicals formed	bond dissociation enthalpy (eV)
C-N	[NH2] + O[CH]Cc1ccc(Cl)cc1	3.871
C-O	N[CH]Cc1ccc(Cl)cc1 + [OH]	4.096
C-C	N[CH]O + [CH2]c1ccc(Cl)cc1	3.275
C-C	[CH2]C(N)O + Clc1cc[c]cc1	4.567
C-Cl	NC(O)Cc1cc[c]cc1 + [Cl]	4.200
N-H	[NH]C(O)Cc1ccc(Cl)cc1 + [H]	4.416
C-H	N[C](O)Cc1ccc(Cl)cc1 + [H]	4.068
O-H	NC([O])Cc1ccc(Cl)cc1 + [H]	4.604
C-H	NC(O)[CH]c1ccc(Cl)cc1 + [H]	3.937
C-H	NC(O)Cc1[c]cc(Cl)cc1 + [H]	4.894
C-H	NC(O)Cc1c[c]c(Cl)cc1 + [H]	4.956

NCC(N)(O)CF

bond	radicals formed	bond dissociation enthalpy (eV)
C-N	[NH2] + [CH2]C(N)(O)CF	3.845
C-C	[CH2]N + N[C](O)CF	3.526
C-N	NC[C](O)CF + [NH2]	3.760
C-O	NC[C](N)CF + [OH]	4.101
C-C	NC[C](N)O + [CH2]F	3.779
C-F	[CH2]C(N)(O)CN + [F]	4.938
N-H	[NH]CC(N)(O)CF + [H]	4.370
C-H	N[CH]C(N)(O)CF + [H]	4.028
N-H	[NH]C(O)(CN)CF + [H]	4.489
O-H	NCC(N)([O])CF + [H]	4.644
C-H	NCC(N)(O)[CH]F + [H]	4.393

NCC(N)(O)CO

bond	radicals formed	bond dissociation enthalpy (eV)
C-N	[NH2] + [CH2]C(N)(O)CO	3.912
C-C	[CH2]N + N[C](O)CO	3.629
C-N	NC[C](O)CO + [NH2]	3.886
C-O	NC[C](N)CO + [OH]	4.239
C-C	NC[C](N)O + [CH2]O	3.704
C-O	[CH2]C(N)(O)CN + [OH]	4.279
N-H	[NH]CC(N)(O)CO + [H]	4.389
C-H	N[CH]C(N)(O)CO + [H]	4.079
N-H	[NH]C(O)(CN)CO + [H]	4.460
O-H	NCC(N)([O])CO + [H]	4.677
C-H	NCC(N)(O)[CH]O + [H]	4.158
O-H	NCC(N)(O)C[O] + [H]	4.672

Nc1ccc(C(N)(O)CC=O)cc1

bond	radicals formed	bond dissociation enthalpy (eV)
C-N	[NH2] + NC(O)(CC=O)c1cc[c]cc1	4.520
C-C	Nc1cc[c]cc1 + N[C](O)CC=O	4.311
C-N	Nc1ccc([C](O)CC=O)cc1 + [NH2]	3.389
C-O	N[C](CC=O)c1ccc(N)cc1 + [OH]	3.735
C-C	N[C](O)c1ccc(N)cc1 + [CH2]C=O	3.074
C-C	[CH2]C(N)(O)c1ccc(N)cc1 + [CH]=O	3.751
N-H	[NH]c1ccc(C(N)(O)CC=O)cc1 + [H]	3.931
C-H	Nc1[c]cc(C(N)(O)CC=O)cc1 + [H]	4.905
C-H	Nc1c[c]c(C(N)(O)CC=O)cc1 + [H]	4.893
N-H	[NH]C(O)(CC=O)c1ccc(N)cc1 + [H]	4.458
O-H	Nc1ccc(C(N)([O])CC=O)cc1 + [H]	4.667
C-H	Nc1ccc(C(N)(O)[CH]C=O)cc1 + [H]	4.055
C-H	Nc1ccc(C(N)(O)C[C]=O)cc1 + [H]	3.897

Nc1ccc(C(N)(O)CF)cc1

bond	radicals formed	bond dissociation enthalpy (eV)
C-N	[NH2] + NC(O)(CF)c1cc[c]cc1	4.534
C-C	Nc1cc[c]cc1 + N[C](O)CF	4.363
C-N	Nc1ccc([C](O)CF)cc1 + [NH2]	3.444
C-O	N[C](CF)c1ccc(N)cc1 + [OH]	3.730
C-C	N[C](O)c1ccc(N)cc1 + [CH2]F	3.440
C-F	[CH2]C(N)(O)c1ccc(N)cc1 + [F]	4.992
N-H	[NH]c1ccc(C(N)(O)CF)cc1 + [H]	3.958
C-H	Nc1[c]cc(C(N)(O)CF)cc1 + [H]	4.910
C-H	Nc1c[c]c(C(N)(O)CF)cc1 + [H]	4.906
N-H	[NH]C(O)(CF)c1ccc(N)cc1 + [H]	4.517
O-H	Nc1ccc(C(N)([O])CF)cc1 + [H]	4.648
C-H	Nc1ccc(C(N)(O)[CH]F)cc1 + [H]	4.465

Nc1ccc(C(N)(O)CO)cc1

bond	radicals formed	bond dissociation enthalpy (eV)
C-N	[NH2] + NC(O)(CO)c1cc[c]cc1	4.534
C-C	Nc1cc[c]cc1 + N[C](O)CO	4.377
C-N	Nc1ccc([C](O)CO)cc1 + [NH2]	3.425
C-O	N[C](CO)c1ccc(N)cc1 + [OH]	3.760
C-C	N[C](O)c1ccc(N)cc1 + [CH2]O	3.275
C-O	[CH2]C(N)(O)c1ccc(N)cc1 + [OH]	4.243
N-H	[NH]c1ccc(C(N)(O)CO)cc1 + [H]	3.950
C-H	Nc1[c]cc(C(N)(O)CO)cc1 + [H]	4.904
C-H	Nc1c[c]c(C(N)(O)CO)cc1 + [H]	4.852
N-H	[NH]C(O)(CO)c1ccc(N)cc1 + [H]	4.433
O-H	Nc1ccc(C(N)([O])CO)cc1 + [H]	4.544
C-H	Nc1ccc(C(N)(O)[CH]O)cc1 + [H]	4.128
O-H	Nc1ccc(C(N)(O)C[O])cc1 + [H]	4.584

Nc1ccc(CC(N)(O)B(O)O)cc1

bond	radicals formed	bond dissociation enthalpy (eV)
C-N	[NH2] + NC(O)(Cc1cc[c]cc1)B(O)O	4.554
C-C	Nc1cc[c]cc1 + [CH2]C(N)(O)B(O)O	4.533
C-C	[CH2]c1ccc(N)cc1 + N[C](O)B(O)O	2.676
C-N	Nc1ccc(C[C](O)B(O)O)cc1 + [NH2]	3.286
C-O	N[C](Cc1ccc(N)cc1)B(O)O + [OH]	3.585
C-B	N[C](O)Cc1ccc(N)cc1 + O[B]O	4.169
B-O	Nc1ccc(CC(N)(O)[B]O)cc1 + [OH]	6.606
N-H	[NH]c1ccc(CC(N)(O)B(O)O)cc1 + [H]	3.955
C-H	Nc1[c]cc(CC(N)(O)B(O)O)cc1 + [H]	4.905
C-H	Nc1c[c]c(CC(N)(O)B(O)O)cc1 + [H]	4.855
C-H	Nc1ccc([CH]C(N)(O)B(O)O)cc1 + [H]	3.891
N-H	[NH]C(O)(Cc1ccc(N)cc1)B(O)O + [H]	4.300
O-H	Nc1ccc(CC(N)([O])B(O)O)cc1 + [H]	4.373